Geometry and vibrations, computed (gas phase, Å, at the energy minimum)

**CO[C@@H]1ON[C@H](B(O)O)[C@H]1Sc1nnc(S(C)(=O)=O)s1, C7H12BN3O6S3**

Frequencies (harmonic, cm-1): 15, 19, 34, 46, 49, 79, 101, 112, 115, 137, 141, 181, 193, 202, 214, 231, 242, 266, 290, 313, 319, 336, 356, 404, 416, 456, 494, 498, 525, 537, 560, 572, 576, 608, 623, 648, 673, 759, 771, 788, 848, 868, 892, 958, 977, 981, 988, 1001, 1009, 1036, 1059, 1069, 1077, 1108, 1125, 1142, 1170, 1187, 1196, 1202, 1216, 1264, 1286, 1331, 1353, 1353, 1381, 1390, 1395, 1396, 1442, 1455, 1460, 1466, 1476, 1479, 1499, 1522, 3020, 3025, 3064, 3077, 3100, 3116, 3158, 3171, 3185, 3418, 3872, 3879
Zero-point energy: 592 kJ/mol
Entropy at 298.15 K (vibrations below 60 cm^-1 counted as 60): 632.8 J/(mol K)
Rotational constants (GHz): 0.605, 0.132, 0.119

32
CO[C@@H]1ON[C@H](B(O)O)[C@H]1Sc1nnc(S(C)(=O)=O)s1
C 1.10 -1.42 1.06
H -2.70 -4.51 1.91
H -3.13 -3.51 3.31
O 2.63 0.58 0.87
H 0.57 -1.87 2.96
S -0.53 -1.65 -1.25
N 1.14 -2.30 2.23
C -0.35 -1.58 0.55
H 1.04 1.53 2.68
C -2.32 -3.82 2.67
O 0.14 3.19 -4.85
H -1.38 4.45 -2.87
C -0.16 -0.00 -1.61
O 2.03 3.88 -3.39
H 1.79 -1.84 0.32
O -1.81 -2.65 2.06
B 1.52 0.06 1.45
S 0.66 3.52 -3.56
H -1.09 -3.69 0.44
C -0.78 -2.92 1.16
C -0.34 4.75 -2.80
H 2.83 1.49 1.10
N 0.10 0.91 -0.70
H -1.55 -4.32 3.26
C 0.33 2.10 -2.55
O 0.78 0.64 2.44
O 0.37 -3.44 1.79
H -1.00 -0.80 0.93
S -0.09 0.58 -3.24
H -0.15 5.66 -3.36
N 0.38 2.12 -1.25
H -0.03 4.86 -1.77

**CO[C@@H]1ON[C@@H]2C[C@@H](C(=O)N3CNC[C@@H]4CCCNC[C@H]43)C[C@@H]12, C16H28N4O3**

Frequencies (harmonic, cm-1): 23, 24, 38, 53, 72, 78, 111, 120, 146, 165, 175, 189, 200, 222, 249, 268, 274, 290, 313, 339, 355, 372, 390, 417, 427, 444, 462, 470, 510, 524, 539, 568, 619, 631, 662, 677, 704, 731, 762, 787, 804, 828, 833, 848, 880, 886, 911, 929, 937, 943, 964, 967, 984, 991, 1000, 1016, 1032, 1048, 1050, 1064, 1079, 1109, 1114, 1120, 1139, 1145, 1150, 1157, 1161, 1170, 1176, 1183, 1190, 1194, 1215, 1221, 1230, 1237, 1242, 1256, 1264, 1272, 1289, 1296, 1303, 1314, 1318, 1325, 1328, 1346, 1351, 1361, 1369, 1377, 1385, 1391, 1396, 1402, 1407, 1411, 1412, 1421, 1425, 1445, 1468, 1480, 1482, 1491, 1495, 1496, 1498, 1500, 1504, 1510, 1511, 1516, 1522, 1522, 1705, 2945, 2959, 2960, 2998, 3004, 3011, 3014, 3031, 3043, 3047, 3052, 3058, 3060, 3063, 3073, 3073, 3079, 3082, 3086, 3093, 3096, 3106, 3132, 3151, 3166, 3481, 3541, 3566
Zero-point energy: 1191 kJ/mol
Entropy at 298.15 K (vibrations below 60 cm^-1 counted as 60): 626.0 J/(mol K)
Rotational constants (GHz): 0.499, 0.125, 0.117

51
CO[C@@H]1ON[C@@H]2C[C@@H](C(=O)N3CNC[C@@H]4CCCNC[C@H]43)C[C@@H]12
H -3.33 -1.42 1.75
C -0.07 4.45 -1.43
C 2.44 -3.50 0.39
H -0.03 4.22 1.67
H -1.05 4.69 -1.85
O -0.06 5.00 -0.10
H 1.28 2.86 -1.28
N -2.75 -2.22 1.52
C 0.43 -2.99 -0.96
H -1.30 2.86 0.29
H -0.64 -3.86 1.31
H 1.82 -4.71 2.01
C 0.19 2.97 -1.23
H 1.54 6.69 -3.13
C -0.48 1.79 -1.90
C 2.07 -3.66 1.86
C 0.74 6.37 -2.48
N 1.37 -3.99 -0.47
H -1.60 -2.58 3.23
H 2.70 -2.45 0.16
H -0.07 1.54 -2.87
H 1.30 1.31 0.58
H -1.56 1.96 -2.00
H 0.60 -1.30 0.36
C -2.54 -2.23 0.08
C 0.92 -2.79 2.35
H -3.40 -1.82 -0.42
C 0.22 1.36 0.47
H 0.86 -2.34 -1.73
H 0.67 -3.10 3.36
C -1.48 -2.12 2.25
H 2.95 -3.45 2.47
H 1.75 -4.50 -1.25
H -0.22 6.54 -2.97
O 0.93 4.99 -2.23
N 0.45 3.94 0.81
C -0.11 -2.09 0.15
H -2.38 -3.26 -0.25
H 1.25 -1.75 2.42
H -0.41 -3.51 -1.42
C -1.50 -0.15 -0.60
H 3.33 -4.09 0.19
C -0.35 -2.82 1.50
O -2.61 0.38 -0.65
H -0.24 0.91 1.35
C -0.21 2.79 0.21
H 0.55 -0.00 -1.21
C -0.24 0.66 -0.86
H -1.18 -1.08 2.41
N -1.36 -1.47 -0.31
H 0.77 6.94 -1.55

**CO[C@@H]1ON[C@@H]2C[C@H](C(=O)N3CNC[C@@H]4CCCNC[C@H]43)C[C@@H]12, C16H28N4O3**

Frequencies (harmonic, cm-1): 19, 27, 41, 67, 79, 95, 106, 111, 145, 150, 165, 178, 198, 204, 222, 272, 277, 306, 329, 337, 346, 374, 409, 415, 433, 447, 464, 490, 512, 543, 566, 579, 597, 628, 655, 685, 732, 737, 742, 763, 773, 801, 847, 857, 872, 876, 895, 925, 928, 952, 960, 971, 988, 990, 1012, 1025, 1042, 1048, 1064, 1074, 1087, 1118, 1128, 1132, 1135, 1145, 1158, 1160, 1163, 1168, 1184, 1184, 1189, 1198, 1211, 1220, 1234, 1252, 1254, 1264, 1278, 1281, 1289, 1295, 1297, 1310, 1322, 1324, 1328, 1333, 1356, 1360, 1366, 1377, 1382, 1388, 1389, 1396, 1400, 1405, 1412, 1433, 1437, 1448, 1466, 1482, 1485, 1488, 1492, 1494, 1497, 1499, 1502, 1504, 1512, 1522, 1522, 1525, 1702, 2925, 2957, 2984, 3013, 3015, 3020, 3024, 3029, 3032, 3039, 3042, 3060, 3060, 3063, 3067, 3070, 3080, 3082, 3092, 3095, 3103, 3107, 3149, 3154, 3167, 3395, 3543, 3570
Zero-point energy: 1191 kJ/mol
Entropy at 298.15 K (vibrations below 60 cm^-1 counted as 60): 625.2 J/(mol K)
Rotational constants (GHz): 0.637, 0.111, 0.103

51
CO[C@@H]1ON[C@@H]2C[C@H](C(=O)N3CNC[C@@H]4CCCNC[C@H]43)C[C@@H]12
H 1.91 0.11 1.66
C 0.21 2.65 -1.86
C 2.45 -6.46 -0.00
O 0.74 -0.41 -1.25
C 1.03 -2.70 2.15
H -1.13 1.02 -1.56
H -2.97 2.08 -2.17
H 3.33 -1.64 1.15
H 0.05 -0.85 2.81
H -0.34 -4.14 1.80
C 0.32 -1.39 1.90
H 0.44 1.36 2.18
H -3.06 5.07 -1.72
H 0.17 3.46 -3.71
C -2.94 2.93 -1.48
O 1.45 -4.88 2.17
N -0.49 3.26 -2.98
C -2.68 4.21 -2.28
N -1.58 1.67 1.86
H 0.87 -3.06 0.07
N 0.37 -3.95 2.50
C 2.20 -4.38 1.02
H -0.59 -1.55 1.31
H -1.17 5.17 -3.45
H 2.67 -1.53 -0.50
H 3.53 -6.45 0.16
H -3.43 2.33 1.10
O 1.95 -5.14 -0.11
H -3.93 3.00 -1.03
H -3.26 4.16 -3.20
C 0.72 0.08 -0.13
H 0.96 1.96 -2.25
H 1.81 -2.55 2.90
C -2.53 1.83 0.74
H 0.04 2.87 1.39
N 0.06 1.24 0.13
C -1.90 2.63 -0.39
H 3.25 -4.45 1.31
H -2.83 0.86 0.33
C 2.42 -1.69 0.55
C -0.20 1.81 1.44
C 1.67 -2.98 0.81
H 1.97 -6.99 0.82
H -1.71 0.75 2.28
C -0.72 1.84 -0.97
H -1.55 3.58 0.03
H 2.24 -6.96 -0.94
H 0.72 3.40 -1.24
H -0.73 4.97 -1.77
C -1.22 4.47 -2.62
C 1.40 -0.62 1.04

**CO[C@@H]1OO[C@@H]2CCCC[C@@]12[Si](C)(C)C[C@@H](O)c1ccnnc1, C16H26N2O4Si**

Frequencies (harmonic, cm-1): 23, 32, 44, 60, 74, 95, 103, 121, 132, 139, 168, 182, 185, 194, 201, 212, 228, 237, 248, 258, 268, 286, 298, 307, 329, 357, 379, 387, 404, 427, 485, 492, 518, 534, 547, 582, 594, 634, 644, 673, 681, 695, 707, 725, 742, 772, 789, 804, 815, 828, 848, 851, 853, 858, 866, 897, 922, 945, 952, 971, 979, 987, 1000, 1007, 1011, 1070, 1076, 1086, 1099, 1112, 1119, 1136, 1142, 1148, 1173, 1181, 1186, 1187, 1197, 1221, 1235, 1252, 1259, 1284, 1292, 1298, 1299, 1315, 1324, 1334, 1348, 1354, 1362, 1374, 1382, 1389, 1405, 1408, 1435, 1450, 1453, 1458, 1461, 1472, 1474, 1481, 1484, 1495, 1498, 1502, 1510, 1516, 1522, 1601, 1634, 2944, 2968, 2990, 3001, 3017, 3023, 3029, 3030, 3031, 3060, 3068, 3078, 3086, 3093, 3099, 3113, 3117, 3120, 3126, 3135, 3140, 3158, 3159, 3187, 3219, 3684
Zero-point energy: 1081 kJ/mol
Entropy at 298.15 K (vibrations below 60 cm^-1 counted as 60): 667.9 J/(mol K)
Rotational constants (GHz): 0.445, 0.148, 0.133

49
CO[C@@H]1OO[C@@H]2CCCC[C@@]12[Si](C)(C)C[C@@H](O)c1ccnnc1
H -1.70 -0.01 -2.18
H 1.14 2.28 -4.07
C 1.13 1.12 -0.31
C 1.31 0.56 -2.77
H 0.83 -1.31 1.29
O 0.62 -2.12 0.81
C 1.82 1.12 1.05
H -0.60 -1.96 -0.83
C 1.06 3.02 -2.03
H -1.26 -0.62 1.83
H 2.66 2.19 -3.19
H -0.25 -3.95 2.19
H -0.88 2.43 1.93
N -3.20 -5.29 1.24
H 1.43 -0.88 -1.15
H -1.86 -5.82 2.67
H -2.84 1.05 -1.36
H 1.42 4.02 -2.23
O 1.11 0.38 2.01
H 0.26 0.35 -2.92
H 2.70 2.47 -0.83
Si -0.80 0.96 -0.06
H 2.81 0.19 -1.27
H -1.41 3.30 0.50
N -3.53 -4.44 0.26
C -0.68 -1.97 0.27
C 1.61 2.51 -0.73
H -0.03 3.06 -2.01
C 1.75 0.37 3.28
H -2.41 -0.72 0.51
C -1.34 -0.67 0.74
O 1.91 2.49 1.47
C -1.52 -3.17 0.64
H 1.86 -0.06 -3.48
H 2.85 0.74 1.00
H 2.78 -0.00 3.19
H 1.76 1.37 3.71
C -1.45 2.34 1.01
H -2.49 2.13 1.27
C 1.58 2.04 -3.10
C -1.79 0.94 -1.65
C -2.07 -5.10 1.90
O 1.32 3.32 0.40
C -1.18 -4.05 1.64
H -3.06 -2.79 -0.83
H -1.57 1.74 -2.37
C 1.72 0.15 -1.35
H 1.18 -0.30 3.91
C -2.72 -3.43 -0.02

**CO[C@@H]1Oc2cnnnc2CC[C@@]1(C=O)/C=N/[C@]1(C)NC[C@@H](Cl)O1, C14H18ClN5O4**

Frequencies (harmonic, cm-1): 16, 21, 46, 48, 76, 78, 90, 101, 112, 123, 149, 157, 178, 214, 226, 229, 239, 274, 284, 302, 324, 332, 350, 367, 384, 395, 418, 434, 461, 475, 518, 538, 565, 593, 615, 633, 648, 674, 707, 732, 755, 773, 784, 811, 813, 860, 885, 898, 925, 948, 953, 957, 968, 970, 986, 1005, 1024, 1030, 1038, 1060, 1081, 1105, 1111, 1119, 1134, 1156, 1160, 1184, 1189, 1208, 1223, 1245, 1247, 1264, 1267, 1289, 1294, 1300, 1331, 1334, 1354, 1369, 1376, 1380, 1399, 1416, 1417, 1423, 1434, 1479, 1479, 1484, 1487, 1492, 1496, 1502, 1502, 1515, 1580, 1600, 1702, 1783, 2963, 3029, 3039, 3057, 3058, 3072, 3073, 3085, 3103, 3103, 3121, 3144, 3146, 3155, 3165, 3166, 3193, 3516
Zero-point energy: 865 kJ/mol
Entropy at 298.15 K (vibrations below 60 cm^-1 counted as 60): 652.5 J/(mol K)
Rotational constants (GHz): 0.395, 0.121, 0.108

42
CO[C@@H]1Oc2cnnnc2CC[C@@]1(C=O)/C=N/[C@]1(C)NC[C@@H](Cl)O1
H -1.04 -3.79 -1.75
O -2.05 -1.14 1.42
H -1.46 1.51 2.08
C -0.43 -2.88 0.09
C 1.06 -0.93 1.77
H 0.44 4.38 0.24
C -0.63 0.84 2.39
C 2.51 2.30 -2.36
C 0.07 -3.20 1.35
H -0.96 4.28 -0.84
O -0.25 0.80 3.53
Cl 3.13 3.69 -3.34
H -3.16 -2.40 0.19
O 2.02 2.75 -1.14
C -1.15 -0.63 0.50
H 1.26 -2.70 2.99
H 1.74 -1.18 0.96
H 0.22 3.39 -3.12
H 1.16 0.66 -2.68
N -0.46 -5.21 -0.39
H -1.63 0.09 -0.16
H 1.74 1.13 0.37
C 0.00 0.04 1.25
C 0.56 2.83 -1.22
H -3.95 -1.79 1.66
C 0.13 4.21 -0.79
N -0.06 1.84 -0.36
H 3.36 1.65 -2.20
H -3.71 -0.71 0.26
H 1.38 1.66 -4.13
H 1.64 -0.40 2.53
C -0.67 -3.95 -0.75
C -3.29 -1.53 0.84
C 0.65 1.07 0.34
C 1.30 1.68 -3.05
H 0.59 4.95 -1.43
O -0.68 -1.64 -0.40
H -0.34 -1.98 3.05
N 0.25 -4.49 1.67
N 0.21 2.52 -2.59
N -0.02 -5.47 0.83
C 0.50 -2.21 2.39